Bonds broken and formed (calculated, isolated molecules, 298.15 K, bond dissociation enthalpies in kJ/mol, ±1.9 kJ/mol)

CC(S)CCN + [H][H] (hydrogen) -> CN (methylamine) + CC(C)S; broken C-C in CC(S)CCN 341.4, H-H in [H][H] (hydrogen) 435.4; formed C-H in CN (methylamine) 387.8, C-H in CC(C)S 420.9; ΔH 776.8 - 808.7 = -31.9 kJ/mol

CC(S)CF + ClCl (chlorine) -> CCl (chloromethane) + FCC(S)Cl; broken C-C in CC(S)CF 353.6, Cl-Cl in ClCl (chlorine) 242.0; formed C-Cl in CCl (chloromethane) 349.7, C-Cl in FCC(S)Cl 316.2; ΔH 595.6 - 665.9 = -70.3 kJ/mol

CC(S)CN(C)C + ClCl (chlorine) -> CN(C)CCl + CC(S)Cl; broken C-C in CC(S)CN(C)C 319.1, Cl-Cl in ClCl (chlorine) 242.0; formed C-Cl in CN(C)CCl 342.6, C-Cl in CC(S)Cl 323.6; ΔH 561.1 - 666.2 = -105.1 kJ/mol

CC(S)CS(C)(=O)=O + [H][H] (hydrogen) -> CS(=O)(=O)CCS + C (methane); broken C-C in CC(S)CS(C)(=O)=O 343.0, H-H in [H][H] (hydrogen) 435.4; formed C-H in CS(=O)(=O)CCS 386.5, C-H in C (methane) 438.0; ΔH 778.4 - 824.5 = -46.1 kJ/mol